## Reaction energies, computed (isolated molecules, 298.15 K, machine-learned potential, ±3 kJ/mol)

reaction                                                                                               type                                                               ΔH (kJ/mol)
NC(=O)C1CCC(Cl)CC1F + hydrogen chloride, Cl ⇌ NC(=O)C1CCCCC1F + chlorine, ClCl                         reverse of the chlorination of a saturated carbon                  128.7
CC1CCCCC1F + formamide, NC=O ⇌ NC(=O)C1CCCCC1F + methane, C                                            reverse of the exchange of groups with methane                     -34.2
ammonia, N + O=C(O)C1CCCCC1F ⇌ NC(=O)C1CCCCC1F + water, O                                              reverse of the hydrolysis of the C(=O)-N bond                      -7.7
NC(=O)C1C(F)CCCC1Cl + hydrogen chloride, Cl ⇌ NC(=O)C1CCCCC1F + chlorine, ClCl                         reverse of the chlorination of a saturated carbon                  128.0
NC(=O)C1=CCCCC1 + water, O ⇌ NC(=O)C1CCCCC1O                                                           reverse of the loss of water                                       -47.4
NC(=O)C1CCC(Cl)CC1O + hydrogen chloride, Cl ⇌ NC(=O)C1CCCCC1O + chlorine, ClCl                         reverse of the chlorination of a saturated carbon                  134.7
NC(=O)C1CC(Cl)CCC1O + hydrogen chloride, Cl ⇌ NC(=O)C1CCCCC1O + chlorine, ClCl                         reverse of the chlorination of a saturated carbon                  138.4
NC(=O)C1CCCCC1=O + hydrogen, [H][H] ⇌ NC(=O)C1CCCCC1O                                                  reverse of the loss of hydrogen from the alcohol                   -69.7
CC1CCCCC1S + formamide, NC=O ⇌ NC(=O)C1CCCCC1S + methane, C                                            reverse of the exchange of groups with methane                     -38.7
NC(=O)C1CCCC(Cl)C1S + hydrogen chloride, Cl ⇌ NC(=O)C1CCCCC1S + chlorine, ClCl                         reverse of the chlorination of a saturated carbon                  128.8
NC(=O)C1CCC(Cl)CC1S + hydrogen chloride, Cl ⇌ NC(=O)C1CCCCC1S + chlorine, ClCl                         reverse of the chlorination of a saturated carbon                  131.5
ammonia, N + O=C(O)C1CCCCC1S ⇌ NC(=O)C1CCCCC1S + water, O                                              reverse of the hydrolysis of the C(=O)-N bond                      -5.4
NC(=O)C1CCCCC1c1ccc([N+](=O)[O-])cc1 + water, O ⇌ NC(=O)C1CCCCC1c1ccccc1 + nitric acid, O[N+](=O)[O-]  reverse of the nitration of the aromatic ring with nitric acid     121.0
CC1CCCCC1c1ccccc1 + formamide, NC=O ⇌ NC(=O)C1CCCCC1c1ccccc1 + methane, C                              reverse of the exchange of groups with methane                     -38.1
NC(=O)C1C(Cl)CCCC1c1ccccc1 + hydrogen chloride, Cl ⇌ NC(=O)C1CCCCC1c1ccccc1 + chlorine, ClCl           reverse of the chlorination of a saturated carbon                  125.4
NC(=O)C1CCCCC1c1cccc(Cl)c1 + hydrogen chloride, Cl ⇌ NC(=O)C1CCCCC1c1ccccc1 + chlorine, ClCl           reverse of the chlorination of the aromatic ring                   124.9
CC1CCCCC1N + fluoroform, FC(F)F ⇌ NC1CCCCC1C(F)(F)F + methane, C                                       reverse of the exchange of groups with methane                     -36.5
NC1CC(Cl)CCC1C(F)(F)F + hydrogen chloride, Cl ⇌ NC1CCCCC1C(F)(F)F + chlorine, ClCl                     reverse of the chlorination of a saturated carbon                  132.1
NC1(Cl)CCCCC1C(F)(F)F + hydrogen chloride, Cl ⇌ NC1CCCCC1C(F)(F)F + chlorine, ClCl                     reverse of the chlorination of a saturated carbon                  141.1
NC1CCCC(Cl)C1C1CC1 + hydrogen chloride, Cl ⇌ NC1CCCCC1C1CC1 + chlorine, ClCl                           reverse of the chlorination of a saturated carbon                  132.7
CC(C)C1CCCCC1N ⇌ NC1CCCCC1C1CC1 + hydrogen, [H][H]                                                     reverse of the opening of the three-membered ring with hydrogen    145.4
CCCC1CCCCC1N ⇌ NC1CCCCC1C1CC1 + hydrogen, [H][H]                                                       reverse of the opening of the three-membered ring with hydrogen    142.5
NC1CCCCC1C1(Cl)CC1 + hydrogen chloride, Cl ⇌ NC1CCCCC1C1CC1 + chlorine, ClCl                           reverse of the chlorination of a saturated carbon                  129.8
NC1CCCCC1C=NO + water, O ⇌ NC1CCCCC1C=O + hydroxylamine, NO                                            reverse of the oxime formation                                     48.7
COC(O)C1CCCCC1N ⇌ NC1CCCCC1C=O + methanol, CO                                                          reverse of the addition of methanol to the carbonyl group          59.8
N#CC(O)C1CCCCC1N ⇌ NC1CCCCC1C=O + hydrogen cyanide, C#N                                                reverse of the addition of hydrogen cyanide to the carbonyl group  72.5
NC1CCCCC1C(O)O ⇌ NC1CCCCC1C=O + water, O                                                               reverse of the hydration of the carbonyl group                     40.2
NC1CCCCC1C=O + hydrogen, [H][H] ⇌ NC1CCCCC1CO                                                          reverse of the loss of hydrogen from the alcohol                   -77.6
NC1CCCCC1C(O)Cl + hydrogen chloride, Cl ⇌ NC1CCCCC1CO + chlorine, ClCl                                 reverse of the chlorination of a saturated carbon                  151.6
CC1CCCCC1N + methanol, CO ⇌ NC1CCCCC1CO + methane, C                                                   reverse of the exchange of groups with methane                     -35.6
NC1C(Cl)CCCC1CO + hydrogen chloride, Cl ⇌ NC1CCCCC1CO + chlorine, ClCl                                 reverse of the chlorination of a saturated carbon                  134.0
NC1CCCCC1Cc1cccc(Cl)c1 + hydrogen chloride, Cl ⇌ NC1CCCCC1Cc1ccccc1 + chlorine, ClCl                   reverse of the chlorination of the aromatic ring                   122.9
CC1CCCCC1N + toluene, Cc1ccccc1 ⇌ NC1CCCCC1Cc1ccccc1 + methane, C                                      reverse of the exchange of groups with methane                     -13.4
NC1CCCCC1Cc1ccccc1Cl + hydrogen chloride, Cl ⇌ NC1CCCCC1Cc1ccccc1 + chlorine, ClCl                     reverse of the chlorination of the aromatic ring                   124.4
NC1C(Cl)CCCC1Cc1ccccc1 + hydrogen chloride, Cl ⇌ NC1CCCCC1Cc1ccccc1 + chlorine, ClCl                   reverse of the chlorination of a saturated carbon                  137.2
NC1CCC(Cl)CC1F + hydrogen chloride, Cl ⇌ NC1CCCCC1F + chlorine, ClCl                                   reverse of the chlorination of a saturated carbon                  129.6
NC1CC(Cl)CCC1F + hydrogen chloride, Cl ⇌ NC1CCCCC1F + chlorine, ClCl                                   reverse of the chlorination of a saturated carbon                  131.3
NC1CCCCC1(N)Cl + hydrogen chloride, Cl ⇌ NC1CCCCC1N + chlorine, ClCl                                   reverse of the chlorination of a saturated carbon                  155.7
NC1CCCC(Cl)C1N + hydrogen chloride, Cl ⇌ NC1CCCCC1N + chlorine, ClCl                                   reverse of the chlorination of a saturated carbon                  136.5
NC1CCCC(Cl)C1S + hydrogen chloride, Cl ⇌ NC1CCCCC1S + chlorine, ClCl                                   reverse of the chlorination of a saturated carbon                  124.6
NC1CCCCC1(S)Cl + hydrogen chloride, Cl ⇌ NC1CCCCC1S + chlorine, ClCl                                   reverse of the chlorination of a saturated carbon                  128.1